Calculated heats of reaction (gas phase, 298.15 K, from a machine-learned potential, ±0.7 kcal/mol)

| reaction | type | heat of reaction (kcal/mol) |
| --- | --- | --- |
| O=C(C=CC[N+](=O)[O-])CBr + methylamine, CN -> CN=C(C=CC[N+](=O)[O-])CBr + water, O | imine formation with methylamine | -3.3 |
| O=C(C=CC[N+](=O)[O-])CBr + hydrogen, [H][H] -> O=C(CBr)CCC[N+](=O)[O-] | hydrogenation of the C=C bond | -32.1 |
| O=C(C=CC[N+](=O)[O-])CBr + hydrogen chloride, Cl -> O=C(CBr)C(Cl)CC[N+](=O)[O-] | addition of hydrogen chloride to the C=C bond | -13.3 |
| O=C(C=CC[N+](=O)[O-])CBr + 3 hydrogen, [H][H] -> NCC=CC(=O)CBr + 2 water, O | reduction of the nitro group with hydrogen | -106.0 |
| O=C(C=CC[N+](=O)[O-])CCO + hydrogen cyanide, C#N -> N#CC(O)(C=CC[N+](=O)[O-])CCO | addition of hydrogen cyanide to the carbonyl group | -8.6 |
| O=C(C=CC[N+](=O)[O-])CCO + hydrogen bromide, Br -> O=C(CCO)C(Br)CC[N+](=O)[O-] | addition of hydrogen bromide to the C=C bond | -14.7 |
| O=C(C=CC[N+](=O)[O-])CCO + hydrogen, [H][H] -> O=[N+]([O-])CC=CC(O)CCO | hydrogenation of the C=O bond | -13.0 |
| O=C(C=CC[N+](=O)[O-])CCO + hydrogen bromide, Br -> O=C(CCO)CC(Br)C[N+](=O)[O-] | addition of hydrogen bromide to the C=C bond | -15.9 |
| O=C(C=CC[N+](=O)[O-])CCc1ccccc1 + methane, C -> CCCc1ccccc1 + O=CC=CC[N+](=O)[O-] | exchange of groups with methane | 10.6 |
| O=C(C=CC[N+](=O)[O-])CCc1ccccc1 + hydrogen cyanide, C#N -> N#CC(O)(C=CC[N+](=O)[O-])CCc1ccccc1 | addition of hydrogen cyanide to the carbonyl group | -7.4 |
| O=C(C=CC[N+](=O)[O-])CCc1ccccc1 + chlorine, ClCl -> O=C(C=CC[N+](=O)[O-])CC(Cl)c1ccccc1 + hydrogen chloride, Cl | chlorination of a saturated carbon | -27.5 |
| O=C(C=CC[N+](=O)[O-])CCc1ccccc1 + hydroxylamine, NO -> O=[N+]([O-])CC=CC(CCc1ccccc1)=NO + water, O | oxime formation | -14.0 |
| O=C(C=CC[N+](=O)[O-])CF + hydrogen, [H][H] -> O=[N+]([O-])CC=CC(O)CF | hydrogenation of the C=O bond | -16.7 |
| O=C(C=CC[N+](=O)[O-])CF + methane, C -> CC(=O)C=CC[N+](=O)[O-] + fluoromethane, CF | exchange of groups with methane | 1.6 |
| O=C(C=CC[N+](=O)[O-])CF + 1,3-butadiene, C=CC=C -> O=C(CF)C1CC=CCC1C[N+](=O)[O-] | Diels-Alder reaction with 1,3-butadiene | -42.3 |
| O=C(C=CC[N+](=O)[O-])CF + methylamine, CN -> CN=C(C=CC[N+](=O)[O-])CF + water, O | imine formation with methylamine | -1.9 |
| O=C(C=CC[N+](=O)[O-])CS + chlorine, ClCl -> O=C(C=CC[N+](=O)[O-])C(S)Cl + hydrogen chloride, Cl | chlorination of a saturated carbon | -25.0 |
| O=C(C=CC[N+](=O)[O-])CS + hydrogen bromide, Br -> O=C(CS)CC(Br)C[N+](=O)[O-] | addition of hydrogen bromide to the C=C bond | -16.2 |
| O=C(C=CC[N+](=O)[O-])CS + 1,3-butadiene, C=CC=C -> O=C(CS)C1CC=CCC1C[N+](=O)[O-] | Diels-Alder reaction with 1,3-butadiene | -41.7 |
| O=C(C=CC[N+](=O)[O-])CS + hydroxylamine, NO -> O=[N+]([O-])CC=CC(CS)=NO + water, O | oxime formation | -12.7 |
| O=C(C=CC[N+](=O)[O-])Cc1ccccc1 + water, O -> O=[N+]([O-])CC=CC(O)(O)Cc1ccccc1 | hydration of the carbonyl group | -5.4 |
| O=C(C=CC[N+](=O)[O-])Cc1ccccc1 + hydrogen, [H][H] -> O=C(CCC[N+](=O)[O-])Cc1ccccc1 | hydrogenation of the C=C bond | -31.9 |
| O=C(C=CC[N+](=O)[O-])Cc1ccccc1 + nitric acid, O[N+](=O)[O-] -> O=C(C=CC[N+](=O)[O-])Cc1cccc([N+](=O)[O-])c1 + water, O | nitration of the aromatic ring with nitric acid | -29.6 |
| O=C(C=CC[N+](=O)[O-])Cc1ccccc1 + methane, C -> CC=CC[N+](=O)[O-] + O=CCc1ccccc1 | exchange of groups with methane | 8.9 |
| O=C(C=CCc1ccccc1)Cc1ccccc1 + water, O -> O=C(Cc1ccccc1)C(O)CCc1ccccc1 | addition of water to the C=C bond | -10.3 |
| O=C(C=CCc1ccccc1)Cc1ccccc1 + bromine, BrBr -> O=C(Cc1ccccc1)C(Br)C(Br)Cc1ccccc1 | addition of bromine to the C=C bond | -26.1 |
| O=C(C=CCc1ccccc1)Cc1ccccc1 + chlorine, ClCl -> O=C(C=CCc1ccccc1)C(Cl)c1ccccc1 + hydrogen chloride, Cl | chlorination of a saturated carbon | -26.0 |
| O=C(C=CCc1ccccc1)Cc1ccccc1 + methanol, CO -> COC(O)(C=CCc1ccccc1)Cc1ccccc1 | addition of methanol to the carbonyl group | -7.6 |
| O=C(O)CC(=O)C=CCBr + chlorine, ClCl -> O=C(O)CC(=O)C=CC(Cl)Br + hydrogen chloride, Cl | chlorination of a saturated carbon | -24.5 |
| O=C(O)CC(=O)C=CCBr + methanol, CO -> COC(=O)CC(=O)C=CCBr + water, O | esterification with methanol | -5.6 |
| O=C(O)CC(=O)C=CCBr + hydroxylamine, NO -> O=C(O)CC(C=CCBr)=NO + water, O | oxime formation | -13.3 |
| O=C(O)CC(=O)C=CCBr + 1,3-butadiene, C=CC=C -> O=C(O)CC(=O)C1CC=CCC1CBr | Diels-Alder reaction with 1,3-butadiene | -40.7 |
| O=C(O)CC(=O)C=CCC(F)(F)F + chlorine, ClCl -> O=C(O)C(Cl)C(=O)C=CCC(F)(F)F + hydrogen chloride, Cl | chlorination of a saturated carbon | -23.0 |
| O=C(O)CC(=O)C=CCC(F)(F)F + methane, C -> CCC=CC(=O)CC(=O)O + fluoroform, FC(F)F | exchange of groups with methane | 6.7 |
| O=C(O)CC(=O)C=CCC(F)(F)F + hydrogen, [H][H] -> O=C(O)CC(=O)CCCC(F)(F)F | hydrogenation of the C=C bond | -30.2 |
| O=C(O)CC(=O)C=CCC(F)(F)F + methanol, CO -> COC(=O)CC(=O)C=CCC(F)(F)F + water, O | esterification with methanol | -5.7 |
| O=C(O)CC(=O)C=CCC1CC1 + methylamine, CN -> CN=C(C=CCC1CC1)CC(=O)O + water, O | imine formation with methylamine | -0.5 |
| O=C(O)CC(=O)C=CCC1CC1 + methane, C -> propionic acid, CCC(=O)O + O=CC=CCC1CC1 | exchange of groups with methane | 6.0 |
| O=C(O)CC(=O)C=CCC1CC1 + hydrogen chloride, Cl -> O=C(O)CC(=O)C(Cl)CCC1CC1 | addition of hydrogen chloride to the C=C bond | -10.8 |
| O=C(O)CC(=O)C=CCC1CC1 + water, O -> O=C(O)CC(=O)CC(O)CC1CC1 | addition of water to the C=C bond | -9.9 |
| O=C(O)CC(=O)C=CCCc1ccccc1 + methylamine, CN -> CNC(=O)CC(=O)C=CCCc1ccccc1 + water, O | condensation of the acid with methylamine | -7.3 |
| O=C(O)CC(=O)C=CCCc1ccccc1 + methylamine, CN -> CN=C(C=CCCc1ccccc1)CC(=O)O + water, O | imine formation with methylamine | -1.5 |
| O=C(O)CC(=O)C=CCCc1ccccc1 + water, O -> O=C(O)CC(=O)CC(O)CCc1ccccc1 | addition of water to the C=C bond | -9.1 |
| O=C(O)CC(=O)C=CCCc1ccccc1 + methane, C -> CC=CC(=O)CC(=O)O + ethylbenzene, CCc1ccccc1 | exchange of groups with methane | 4.3 |
| O=C(O)CC(=O)C=CCCl + chlorine, ClCl -> O=C(O)C(Cl)C(=O)C=CCCl + hydrogen chloride, Cl | chlorination of a saturated carbon | -22.3 |
| O=C(O)CC(=O)C=CCCl + bromine, BrBr -> O=C(O)CC(=O)C(Br)C(Br)CCl | addition of bromine to the C=C bond | -23.3 |
| O=C(O)CC(=O)C=CCCl + methylamine, CN -> CN=C(C=CCCl)CC(=O)O + water, O | imine formation with methylamine | -1.6 |
| O=C(O)CC(=O)C=CCCl -> CC(=O)C=CCCl + carbon dioxide, O=C=O | loss of carbon dioxide | -9.2 |